**Geometry and vibrations of O/N=C(/OC(F)(F)F)[C@H]1CCO[C@@H]2NCO[C@@H]2C1, C9H13F3N2O4 (calculated, isolated molecules, Å, at the energy minimum)**

31
O/N=C(/OC(F)(F)F)[C@H]1CCO[C@@H]2NCO[C@@H]2C1
H -0.1720 0.0243 -1.3679
H 3.1849 0.1049 0.3194
H -0.9855 2.1869 -3.6230
C -0.4170 -1.7049 0.6915
H -1.1562 -2.2960 1.2487
N -1.2117 2.4003 -1.7967
F -3.1825 3.5514 -0.1904
H 0.8226 -2.2706 2.3823
O -0.6862 1.6689 -2.8731
H 0.9119 -3.6579 -1.4246
C -0.8938 -0.2677 0.6263
C -0.9460 1.8354 -0.6919
H -0.1560 -4.2412 -0.1143
O 1.8139 -0.8607 1.4377
C 0.9527 -1.9690 1.3431
H 1.6881 1.5221 -0.9071
H -0.7815 0.1788 1.6148
N 1.4892 -3.0340 0.5182
C -0.1789 0.5794 -0.4322
H -1.9605 -0.2808 0.3976
C 0.4741 -3.4096 -0.4602
C 2.1556 -0.2338 0.2091
H 1.2645 1.6098 0.8028
C 1.2621 0.9582 -0.0735
H 1.8373 -3.8110 1.0565
F -2.2647 3.9500 1.7078
O -0.2982 -2.2489 -0.6187
C -2.0234 3.6302 0.4459
H 2.1259 -0.9598 -0.6055
F -1.3075 4.6025 -0.0982
O -1.3612 2.4428 0.4758

Harmonic vibrations (cm^-1): 16, 26, 49, 90, 100, 126, 142, 167, 201, 206, 232, 282, 299, 301, 357, 373, 394, 405, 453, 473, 510, 539, 548, 578, 622, 640, 672, 682, 730, 758, 786, 836, 850, 872, 909, 929, 940, 986, 1001, 1032, 1042, 1058, 1086, 1100, 1131, 1131, 1151, 1168, 1178, 1225, 1246, 1251, 1253, 1279, 1287, 1299, 1304, 1317, 1323, 1350, 1366, 1391, 1399, 1402, 1406, 1414, 1425, 1432, 1454, 1476, 1488, 1514, 1555, 1737, 2955, 2976, 3033, 3050, 3053, 3076, 3082, 3100, 3100, 3104, 3120, 3598, 3847
Zero-point energy: 6.562 eV
Entropy at 298.15 K (vibrations below 60 cm^-1 counted as 60): 533.7 J/(mol K)
Rotational constants (GHz): 0.857, 0.218, 0.208